Computed reaction enthalpies from bond strengths (isolated molecules, 298.15 K, bond dissociation enthalpies in kJ/mol, machine-learned potential, ±2 kJ/mol):

O=CCCC[N+](=O)[O-] + hydrogen peroxide, OO -> water, O + O=CCCC(O)[N+](=O)[O-]: ΔH -281 kJ/mol
  broken: H-C in O=CCCC[N+](=O)[O-] 403, O-O in hydrogen peroxide, OO 210
  formed: H-O in water, O 496, C-O in O=CCCC(O)[N+](=O)[O-] 398

C#CCC(C)CF + water, O -> CC(CO)CF + acetylene, C#C: ΔH 69 kJ/mol
  broken: C-C in C#CCC(C)CF 527, O-H in water, O 496
  formed: C-O in CC(CO)CF 397, C-H in acetylene, C#C 557

O=Cc1coc(S)n1 + chlorine, ClCl -> Sc1nc(Cl)co1 + O=CCl: ΔH -87 kJ/mol
  broken: C-C in O=Cc1coc(S)n1 437, Cl-Cl in chlorine, ClCl 242
  formed: C-Cl in Sc1nc(Cl)co1 419, C-Cl in O=CCl 347